# Computed reaction enthalpies from bond strengths (gas phase, 298.15 K, bond dissociation enthalpies in kJ/mol, ±2 kJ/mol)

ClCCCCc1ccc(Cl)cc1 + Br → ClCCCBr + Cc1ccc(Cl)cc1; broken C-C in ClCCCCc1ccc(Cl)cc1 324.4, Br-H in Br 364.7; formed C-Br in ClCCCBr 300.2, C-H in Cc1ccc(Cl)cc1 373.9; ΔH 689.1 - 674.1 = 15.0 kJ/mol

FC(F)(F)n1cccn1 + C → Cn1cccn1 + FC(F)F; broken N-C in FC(F)(F)n1cccn1 420.9, C-H in C 438.0; formed N-C in Cn1cccn1 396.7, C-H in FC(F)F 446.1; ΔH 858.9 - 842.8 = 16.1 kJ/mol